# Calculated reaction enthalpies from bond strengths (isolated molecules, 298.15 K, bond dissociation enthalpies in kJ/mol, ±2 kJ/mol)

C=COC(C=C)NC(C)=O + S (hydrogen sulfide) → CC(=O)S + C=COC(N)C=C; broken C-N in C=COC(C=C)NC(C)=O 408.2, S-H in S (hydrogen sulfide) 380.5; formed C-S in CC(=O)S 310.1, N-H in C=COC(N)C=C 434.5; ΔH 788.7 - 744.6 = 44.1 kJ/mol

C=COC(C=C)OC(F)(F)F + S (hydrogen sulfide) → C=CS + C=CC(O)OC(F)(F)F; broken C-O in C=COC(C=C)OC(F)(F)F 413.7, S-H in S (hydrogen sulfide) 380.5; formed C-S in C=CS 360.7, O-H in C=CC(O)OC(F)(F)F 449.2; ΔH 794.2 - 809.9 = -15.7 kJ/mol